Conformers (calculated, isolated molecules, atoms numbered as in the SMILES, hydrogens last, ±0.4 kJ/mol)

C[C@H](CO)[C@H]1C[C@@H](/C=N/O)COC[C@@H]1C(=O)O:

| conformer | shape | relative energy (kJ/mol) |
| --- | --- | --- |
| 1 | C1-C2-C3-O4 179°; C2-C3-O4-H24 91°; C1-C2-C5-C6 -66°; C6-C7-C8-N9 11°; C8-N9-O10-H30 178°; hydrogen bond O4-H···O16 1.94 Å; hydrogen bond O17-H···O12 1.72 Å | 0.0 |
| 2 | C1-C2-C3-O4 179°; C2-C3-O4-H24 92°; C1-C2-C5-C6 -66°; C6-C7-C8-N9 -128°; C8-N9-O10-H30 -179°; hydrogen bond O4-H···O16 1.94 Å; hydrogen bond O17-H···O12 1.73 Å | 1.0 |
| 3 | C1-C2-C3-O4 176°; C2-C3-O4-H24 78°; C1-C2-C5-C6 -73°; C6-C7-C8-N9 -126°; C8-N9-O10-H30 -179° | 9.8 |
| 4 | C1-C2-C3-O4 69°; C2-C3-O4-H24 -68°; C1-C2-C5-C6 76°; C6-C7-C8-N9 -126°; C8-N9-O10-H30 -180° | 12.2 |
| 5 | C1-C2-C3-O4 63°; C2-C3-O4-H24 67°; C1-C2-C5-C6 -68°; C6-C7-C8-N9 -125°; C8-N9-O10-H30 180° | 14.8 |

C[C@H](CO)[C@@H]1C[C@H](/C=N\O)COC[C@@H]1C(=O)O:

| conformer | shape | relative energy (kJ/mol) |
| --- | --- | --- |
| 1 | C1-C2-C3-O4 -46°; C2-C3-O4-H24 -91°; C1-C2-C5-C6 -161°; C6-C7-C8-N9 152°; C8-N9-O10-H30 -177°; hydrogen bond O4-H···O16 1.80 Å; hydrogen bond O17-H···O12 1.71 Å | 0.0 |
| 2 | C1-C2-C3-O4 165°; C2-C3-O4-H24 -26°; C1-C2-C5-C6 -72°; C6-C7-C8-N9 80°; C8-N9-O10-H30 178° | 1.6 |
| 3 | C1-C2-C3-O4 -67°; C2-C3-O4-H24 174°; C1-C2-C5-C6 -73°; C6-C7-C8-N9 -55°; C8-N9-O10-H30 179° | 4.8 |
| 4 | C1-C2-C3-O4 -70°; C2-C3-O4-H24 72°; C1-C2-C5-C6 -57°; C6-C7-C8-N9 -58°; C8-N9-O10-H30 180°; hydrogen bond O17-H···O12 1.73 Å | 6.7 |
| 5 | C1-C2-C3-O4 67°; C2-C3-O4-H24 -174°; C1-C2-C5-C6 68°; C6-C7-C8-N9 155°; C8-N9-O10-H30 -178° | 7.1 |

CC(=O)O/C=N\CCCO:

| conformer | shape | relative energy (kJ/mol) |
| --- | --- | --- |
| 1 | C1-C2-O4-C5 179°; C2-O4-C5-N6 176°; C5-N6-C7-C8 -153°; N6-C7-C8-C9 -57°; C7-C8-C9-O10 74°; hydrogen bond O10-H···N6 2.03 Å | 0.0 |
| 2 | C1-C2-O4-C5 -180°; C2-O4-C5-N6 -180°; C5-N6-C7-C8 -159°; N6-C7-C8-C9 -56°; C7-C8-C9-O10 74°; hydrogen bond O10-H···N6 2.03 Å | 0.0 |
| 3 | C1-C2-O4-C5 -180°; C2-O4-C5-N6 -178°; C5-N6-C7-C8 146°; N6-C7-C8-C9 57°; C7-C8-C9-O10 -73°; hydrogen bond O10-H···N6 2.02 Å | 0.0 |
| 4 | C1-C2-O4-C5 -178°; C2-O4-C5-N6 179°; C5-N6-C7-C8 -161°; N6-C7-C8-C9 64°; C7-C8-C9-O10 63° | 6.9 |

O=C(O)C1=NOCC1:

| conformer | shape | relative energy (kJ/mol) |
| --- | --- | --- |
| 1 | O1-C2-O3-H9 180°; O1-C2-C4-N5 -178°; hydrogen bond O3-H···N5 2.13 Å | 0.0 |
| 2 | O1-C2-O3-H9 0°; O1-C2-C4-N5 176° | 4.1 |
| 3 | O1-C2-O3-H9 0°; O1-C2-C4-N5 6° | 11.2 |

CC[C@H]([C@H](C)c1ccc(CN)cn1)S(N)(=O)=O:

| conformer | shape | relative energy (kJ/mol) |
| --- | --- | --- |
| 1 | C1-C2-C3-C4 57°; C2-C3-C4-C5 177°; C3-C4-C6-C7 -127°; C8-C9-C10-N11 44°; C9-C10-N11-H32 -176° | 0.0 |
| 2 | C1-C2-C3-C4 57°; C2-C3-C4-C5 177°; C3-C4-C6-C7 -129°; C8-C9-C10-N11 -48°; C9-C10-N11-H32 175° | 0.1 |
| 3 | C1-C2-C3-C4 58°; C2-C3-C4-C5 177°; C3-C4-C6-C7 -126°; C8-C9-C10-N11 -132°; C9-C10-N11-H32 -176° | 2.4 |
| 4 | C1-C2-C3-C4 57°; C2-C3-C4-C5 175°; C3-C4-C6-C7 -129°; C8-C9-C10-N11 -83°; C9-C10-N11-H32 59° | 3.7 |
| 5 | C1-C2-C3-C4 58°; C2-C3-C4-C5 175°; C3-C4-C6-C7 -127°; C8-C9-C10-N11 48°; C9-C10-N11-H32 -175° | 3.7 |

CC[C@H]([C@@H](C)c1ccc(CN)cn1)S(N)(=O)=O:

| conformer | shape | relative energy (kJ/mol) |
| --- | --- | --- |
| 1 | C1-C2-C3-C4 56°; C2-C3-C4-C5 54°; C3-C4-C6-C7 -77°; C8-C9-C10-N11 -45°; C9-C10-N11-H32 -68°; hydrogen bond N15-H···N13 2.13 Å | 0.0 |
| 2 | C1-C2-C3-C4 56°; C2-C3-C4-C5 52°; C3-C4-C6-C7 113°; C8-C9-C10-N11 -137°; C9-C10-N11-H32 -175° | 0.7 |
| 3 | C1-C2-C3-C4 58°; C2-C3-C4-C5 54°; C3-C4-C6-C7 -75°; C8-C9-C10-N11 -79°; C9-C10-N11-H32 59°; hydrogen bond N15-H···N13 2.07 Å | 2.1 |
| 4 | C1-C2-C3-C4 -147°; C2-C3-C4-C5 67°; C3-C4-C6-C7 -80°; C8-C9-C10-N11 -51°; C9-C10-N11-H32 -66°; hydrogen bond N15-H···N13 2.12 Å | 2.8 |
| 5 | C1-C2-C3-C4 -64°; C2-C3-C4-C5 -42°; C3-C4-C6-C7 -134°; C8-C9-C10-N11 -128°; C9-C10-N11-H32 -178° | 6.1 |